One bond to hydrogen stretched or pressed: computed positions (Å) and forces (kJ/mol/Å, ±0.9); atoms in the order of the SMILES, hydrogens last

molecule	bond	relaxed length (Å)	length (Å)	force on H, away from its neighbour (kJ/mol/Å)	energy above the relaxed shape (kJ/mol)
CC(C)(C)[C@@H]1C=COC1	C3–H13	1.092	1.310	-377.0	50.8
C=CCOC(=S)CC(C)(C)C	C1–H12	1.080	1.296	-407.7	53.8
CC(=O)O/C=C\[C@@H]1C[C@H]1C(F)(F)F	C9–H22	1.079	1.187	-269.7	16.0
O=C(Cc1ccco1)SC[C@@H]1CO1	C7–H18	1.074	1.181	-282.9	16.8
CS[C@@H]1C[C@H]1[S@@](C)=O	C7–H18	1.087	1.000	365.1	14.6
C#CC[C@@H]1CC[C@@H]1CCl	C5–H15	1.088	0.958	617.6	35.4

CC(C)(C)[C@@H]1C=COC1:

{"atoms": ["C", "C", "C", "C", "C", "C", "C", "O", "C", "H", "H", "H", "H", "H", "H", "H", "H", "H", "H", "H", "H", "H", "H"],
 "positions": [[1.937, 0.487, 0.439], [0.423, 0.321, 0.563], [0.106, -0.973, 1.308], [-0.133, 1.506, 1.348], [-0.2, 0.323, -0.853], [-1.704, 0.19, -0.872], [-2.024, -1.001, -1.372], [-0.966, -1.758, -1.781], [0.18, -0.88, -1.738], [2.182, 1.412, -0.086], [2.396, 0.528, 1.428], [2.395, -0.342, -0.101], [0.639, -0.941, 2.504], [0.503, -1.847, 0.79], [-0.97, -1.108, 1.418], [0.332, 1.561, 2.333], [-1.21, 1.417, 1.493], [0.066, 2.445, 0.828], [0.123, 1.247, -1.34], [-2.408, 0.912, -0.496], [-2.988, -1.469, -1.49], [0.385, -0.563, -2.76], [1.021, -1.46, -1.367]],
 "forces": [[2.0, 0.1, -0.6], [10.9, 1.6, 23.4], [130.4, 15.1, 289.0], [-0.9, 1.8, 1.4], [-0.6, -5.3, -3.2], [-2.6, 0.0, -0.5], [-1.8, -3.0, -0.7], [-0.7, 0.6, 0.0], [-2.0, 1.2, -0.5], [0.3, 0.2, -1.0], [-1.7, -0.4, -0.3], [-0.6, 0.6, 0.3], [-154.6, -12.0, -343.7], [10.2, -1.4, 16.2], [6.3, 1.1, 18.2], [0.4, -1.0, -1.8], [0.5, -0.7, 0.3], [-0.7, 0.7, -1.2], [0.2, -0.4, 2.5], [0.4, 0.8, 0.1], [1.9, 1.4, 1.0], [0.5, -0.5, 0.4], [2.0, -0.7, 0.5]]}

C=CCOC(=S)CC(C)(C)C:

{"atoms": ["C", "C", "C", "O", "C", "S", "C", "C", "C", "C", "C", "H", "H", "H", "H", "H", "H", "H", "H", "H", "H", "H", "H", "H", "H", "H", "H"],
 "positions": [[-0.997, 1.549, -4.347], [-0.702, 0.686, -3.378], [0.465, 0.858, -2.471], [-0.034, 0.822, -1.122], [0.845, 0.927, -0.125], [2.453, 1.141, -0.318], [0.146, 0.812, 1.198], [0.016, -0.631, 1.739], [-0.85, -0.551, 2.996], [-0.664, -1.542, 0.72], [1.381, -1.202, 2.109], [-1.994, 1.35, -5.151], [-0.406, 2.443, -4.497], [-1.303, -0.203, -3.234], [1.197, 0.056, -2.583], [0.977, 1.805, -2.639], [-0.858, 1.227, 1.081], [0.693, 1.409, 1.926], [-0.398, 0.108, 3.738], [-1.844, -0.17, 2.762], [-0.961, -1.539, 3.444], [-1.626, -1.135, 0.407], [-0.832, -2.526, 1.159], [-0.048, -1.674, -0.17], [1.261, -2.2, 2.536], [1.88, -0.574, 2.848], [2.033, -1.278, 1.241]],
 "forces": [[-283.1, -61.4, -223.1], [-23.2, -10.4, -14.8], [1.7, 2.9, -1.0], [-0.3, 0.5, -1.2], [1.1, 0.7, 0.5], [-0.5, -0.4, 0.2], [-0.4, 0.8, -2.1], [-1.6, -1.6, 1.6], [0.4, -1.3, -2.2], [0.9, 2.7, 0.0], [0.5, -2.7, 0.2], [313.7, 63.2, 252.6], [-11.9, 2.7, -13.9], [2.2, 0.4, 1.5], [-1.0, 0.2, -0.6], [1.6, 1.8, 0.5], [0.8, -0.2, 0.6], [-0.3, 0.0, 0.4], [0.6, 1.2, 1.4], [-0.7, 0.1, 0.2], [0.2, 0.2, -0.1], [-0.3, -0.5, -0.1], [-0.5, -1.0, 0.6], [0.5, -0.2, -0.9], [-0.1, 2.2, -0.8], [0.1, 0.3, -0.1], [0.1, -0.2, 0.5]]}

CC(=O)O/C=C\[C@@H]1C[C@H]1C(F)(F)F:

{"atoms": ["C", "C", "O", "O", "C", "C", "C", "C", "C", "C", "F", "F", "F", "H", "H", "H", "H", "H", "H", "H", "H", "H"],
 "positions": [[-1.089, -2.71, 1.536], [0.307, -2.176, 1.605], [1.186, -2.569, 2.319], [0.46, -1.155, 0.71], [1.707, -0.578, 0.622], [1.908, 0.431, -0.223], [0.862, 1.001, -1.106], [0.537, 2.468, -1.047], [-0.432, 1.462, -0.502], [-1.707, 1.201, -1.223], [-2.189, -0.02, -0.95], [-1.565, 1.279, -2.553], [-2.66, 2.078, -0.877], [-1.221, -3.227, 0.587], [-1.805, -1.892, 1.565], [-1.252, -3.397, 2.357], [2.459, -1.003, 1.268], [2.909, 0.836, -0.274], [0.778, 0.557, -2.09], [1.061, 3.071, -0.322], [0.282, 2.961, -1.972], [-0.546, 1.374, 0.676]],
 "forces": [[0.3, 3.6, -3.9], [0.7, -1.0, 2.9], [-0.7, 0.4, -0.4], [-0.9, -1.6, -0.7], [2.6, 1.1, 0.2], [-0.6, -1.6, -0.5], [-0.4, -2.2, 6.6], [-1.2, 0.3, 7.1], [-17.4, -16.9, 247.9], [-3.8, -1.8, 12.3], [-0.6, 0.1, -0.9], [1.7, 0.7, -0.9], [-0.4, 0.3, -0.7], [-0.2, 0.1, 0.9], [0.7, -0.8, 0.0], [-0.3, -2.1, 1.5], [-0.9, 0.9, -0.9], [0.1, 0.2, -0.1], [-0.3, -0.6, -0.1], [0.5, 0.5, -1.0], [-1.0, 0.8, -0.8], [22.4, 19.3, -268.1]]}

O=C(Cc1ccco1)SC[C@@H]1CO1:

{"atoms": ["O", "C", "C", "C", "C", "C", "C", "O", "S", "C", "C", "C", "O", "H", "H", "H", "H", "H", "H", "H", "H", "H", "H"],
 "positions": [[-0.551, 1.929, -0.653], [-0.048, 0.968, -1.175], [-0.826, -0.018, -2.032], [-1.232, -1.206, -1.236], [-0.857, -2.51, -1.255], [-1.591, -3.153, -0.207], [-2.347, -2.187, 0.365], [-2.143, -0.99, -0.247], [1.669, 0.541, -1.016], [2.178, 1.799, 0.175], [1.951, 1.342, 1.586], [0.748, 1.73, 2.315], [2.008, 2.371, 2.571], [-0.209, -0.353, -2.864], [-1.698, 0.508, -2.416], [-0.146, -2.954, -1.93], [-1.56, -4.19, 0.076], [-3.125, -2.184, 1.254], [1.613, 2.706, -0.028], [3.235, 1.983, -0.01], [2.455, 0.423, 1.87], [0.39, 1.104, 3.122], [0.015, 2.346, 1.813]],
 "forces": [[-0.7, 1.7, 0.4], [-0.5, -0.4, 0.0], [-0.6, -1.4, 0.8], [3.8, 0.6, -3.0], [-0.9, 2.0, -0.9], [-3.2, -5.7, 6.0], [-178.3, 5.2, 201.3], [-6.4, -1.0, 8.0], [0.5, -0.2, -0.5], [0.2, -0.8, 0.4], [1.5, -0.5, 1.4], [-1.2, 0.9, 1.2], [0.4, -1.2, -0.6], [0.6, -0.8, -0.3], [-0.7, 0.5, -0.3], [-0.5, 0.2, 0.7], [0.2, -0.2, -0.1], [186.4, -0.2, -212.8], [-0.4, 0.8, -0.4], [0.1, -0.5, 0.1], [-0.8, 1.1, -0.5], [0.8, 0.4, -1.3], [-0.4, -0.2, 0.4]]}

CS[C@@H]1C[C@H]1[S@@](C)=O:

{"atoms": ["C", "S", "C", "C", "C", "S", "C", "O", "H", "H", "H", "H", "H", "H", "H", "H", "H", "H"],
 "positions": [[2.833, -0.286, 1.315], [1.37, 0.226, 2.231], [0.373, 0.764, 0.872], [-1.116, 0.584, 0.963], [-0.315, -0.266, 0.022], [-0.4, 0.085, -1.729], [-1.983, -0.712, -2.012], [-0.637, 1.545, -1.849], [3.273, 0.558, 0.79], [3.55, -0.668, 2.039], [2.584, -1.074, 0.607], [0.695, 1.66, 0.357], [-1.518, 0.099, 1.84], [-1.708, 1.373, 0.523], [-0.149, -1.309, 0.257], [-1.898, -1.774, -1.783], [-2.728, -0.232, -1.379], [-2.209, -0.584, -2.978]],
 "forces": [[1.2, 0.3, 0.4], [-0.6, 0.1, 0.8], [-0.4, -1.3, 0.1], [2.7, -3.0, -0.2], [0.5, 2.6, 0.6], [0.4, 0.9, 5.7], [74.1, -46.1, 337.2], [-0.7, -1.3, -0.5], [0.1, -0.7, 0.0], [-0.7, 0.3, -0.4], [0.2, 0.0, 0.0], [0.3, 0.7, -0.5], [0.0, 0.8, -0.4], [-0.9, 1.1, -0.6], [-0.4, -0.7, 0.2], [1.5, 1.8, 5.5], [4.0, -2.2, 5.1], [-81.5, 46.7, -352.8]]}

C#CC[C@@H]1CC[C@@H]1CCl:

{"atoms": ["C", "C", "C", "C", "C", "C", "C", "C", "Cl", "H", "H", "H", "H", "H", "H", "H", "H", "H", "H", "H"],
 "positions": [[3.302, 1.379, 0.729], [2.245, 0.809, 0.84], [0.96, 0.119, 0.924], [0.455, -0.28, -0.461], [-0.026, 0.935, -1.288], [-1.471, 0.642, -0.823], [-1.01, -0.793, -0.475], [-1.598, -1.442, 0.747], [-0.809, -3.018, 1.072], [4.237, 1.874, 0.641], [1.065, -0.767, 1.553], [0.24, 0.78, 1.414], [1.187, -0.931, -0.935], [0.091, 0.767, -2.356], [0.354, 1.785, -1.061], [-2.274, 0.748, -1.548], [-1.73, 1.207, 0.072], [-1.149, -1.448, -1.335], [-2.659, -1.645, 0.618], [-1.461, -0.839, 1.64]],
 "forces": [[-9.0, -5.2, 0.3], [10.3, 6.4, -1.1], [-1.1, 0.1, -0.2], [-6.5, -8.1, -4.1], [-233.2, -523.2, -146.3], [3.2, -7.1, -1.4], [-0.5, 0.4, 4.6], [-1.2, -1.3, -1.0], [-0.5, -0.1, 0.3], [0.5, 0.5, 0.5], [-0.6, 0.2, -0.4], [0.7, -0.6, 0.5], [-0.2, -0.7, 0.7], [-3.9, -9.4, -2.4], [242.3, 547.7, 151.1], [-2.4, -0.8, -1.6], [0.5, 1.4, 0.7], [0.2, -0.8, -0.8], [1.4, 0.2, 0.1], [0.0, 0.3, 0.3]]}